Electron affinities of radicals (computed, isolated molecules, 298.15 K, ±2 kJ/mol)

radical: anion; electron affinity (kJ/mol)
- CC(C)(C)c1nc(S)cc(C[NH])n1: CC(C)(C)c1nc(S)cc(C[NH-])n1; 132.6
- CC(=O)OC(O)C(O)C[CH]C#N: CC(=O)OC(O)C(O)C[CH-]C#N; 196.7
- C=CC[CH]C(=O)SCCl: C=CC[CH-]C(=O)SCCl; 239.7
- [CH2]C(=O)OC(O)C(O)CCC#N: [CH2-]C(=O)OC(O)C(O)CCC#N; 254.8
- C=CB[CH]S(C)=O: C=CB[CH-]S(C)=O; 271.2
- CC(C)(C)c1nc([S])cc(CN)n1: CC(C)(C)c1nc([S-])cc(CN)n1; 307.0
- CC(=O)OC(O)C([O])CCC#N: CC(=O)OC(O)C([O-])CCC#N; 314.2